Computed conformers (gas phase, atoms numbered as in the SMILES, hydrogens last, from a machine-learned potential, ±0.4 kJ/mol)

FC(F)(F)O[C@@H]1C[C@@H](Cl)C[C@@H](Cl)C1

conformer: shape, relative energy (kJ/mol)
1: F1-C2-O5-C6 62°; C2-O5-C6-C7 -138°; O5 on C6 equatorial; Cl9 on C8 axial; Cl12 on C11 axial, 0.00
2: F1-C2-O5-C6 -47°; C2-O5-C6-C7 85°; O5 on C6 equatorial; Cl9 on C8 axial; Cl12 on C11 axial, 11.68
3: F1-C2-O5-C6 59°; C2-O5-C6-C7 -91°, 13.46
4: F1-C2-O5-C6 -58°; C2-O5-C6-C7 91°; O5 on C6 axial; Cl9 on C8 equatorial; Cl12 on C11 equatorial, 14.07

FC(F)(F)O[C@H]1C[C@H]2[C@@H](C1)[C@@H]2/N=C\c1cc[nH]c1

1: F1-C2-O5-C6 -56°; C2-O5-C6-C7 90°; C9-C11-N12-C13 176°; N12-C13-C14-C15 -162°, 0.00
2: F1-C2-O5-C6 56°; C2-O5-C6-C7 151°; C9-C11-N12-C13 170°; N12-C13-C14-C15 25°, 0.15
3: F1-C2-O5-C6 -56°; C2-O5-C6-C7 100°; C9-C11-N12-C13 173°; N12-C13-C14-C15 25°, 9.10
4: F1-C2-O5-C6 64°; C2-O5-C6-C7 100°; C9-C11-N12-C13 -180°; N12-C13-C14-C15 -164°, 9.40
5: F1-C2-O5-C6 -64°; C2-O5-C6-C7 147°; C9-C11-N12-C13 179°; N12-C13-C14-C15 -163°, 9.64